Computed isomers (isolated molecules, 298.15 K):

C15H15NO (±0.3 kcal/mol):

isomer: enthalpy above the lowest of these (kcal/mol)
N#Cc1ccc([C@H]2CC[C@@H](C3CC3)C2=O)cc1: 0.0
N#Cc1ccc([C@H]2CC[C@H](C3CC3)C2=O)cc1: 0.2

C7H7NO6 (±0.6 kcal/mol):

O=C(O)C[C@H]1C(=O)NC(=O)[C@@H]1C(=O)O: 0.0
CC(=O)O[C@H]1C(=O)NC(=O)[C@@H]1C(=O)O: 14.1
COC(=O)[C@H]1C(=O)NC(=O)[C@@H]1C(=O)O: 15.3
COC(=O)OC(=O)c1cc(OC)no1: 92.8

C9H15NO2 (±0.2 kcal/mol):

NCC(=O)/C=C/[C@H](O)C1CCC1: 0.0
NCC(=O)/C=C\[C@H](O)C1CCC1: 0.9

C12H22ClFN2O (±0.3 kcal/mol):

C[C@H]1[C@H](Cl)C[C@]2(F)NC[C@@H](N)CC[C@@]12CCO: 0.0
C[C@H]1[C@H](Cl)C[C@@]2(F)NC[C@H](N)CC[C@@]12CCO: 0.0
C[C@H]1[C@H](Cl)C[C@]2(F)NC[C@H](N)CC[C@]12CCO: 1.0
C[C@H]1[C@H](Cl)C[C@]2(F)NC[C@@H](N)CC[C@]12CCO: 3.3

C3H8OS2 (±0.3 kcal/mol):

CCSSCO: 0.0
OC(CS)CS: 0.4
CSSCCO: 0.4
OC[C@H](S)CS: 3.1
OCCSCS: 6.2
CSCSCO: 6.4
COCSSC: 10.7
CSCOCS: 13.2
C[S@](=O)CCS: 16.8
COCSCS: 16.9
CSC[S@](C)=O: 18.3

C4H10ClNO2S (±0.19 kcal/mol):

C[S@](=O)C[C@](N)(O)CCl: 0.0
C[S@](=O)C[C@@](N)(O)CCl: 0.0

C8H10FNOS (±0.2 kcal/mol):

NC(=O)[C@H]1CSCC[C@@H]1C#CF: 0.0
NC(=O)[C@H]1CSCC[C@H]1C#CF: 1.2

C10H14 (±0.2 kcal/mol):

C(/C=C/C1CC1)=C\C1CC1: 0.0
C(/C=C\C1CC1)=C/C1CC1: 1.0
C(=C/C1CC1)/C=C/C1CC1: 1.1